**Computed proton affinities (isolated molecules, 298.15 K, from a machine-learned potential, ±0.5 kcal/mol)**

**CN(C)COP(=O)(O)O**

| ion formed | atom | proton affinity (kcal/mol) |
| --- | --- | --- |
| C[NH+](C)COP(=O)(O)O | N | 226.0 |

**COCOP(=O)(O)O**

| ion formed | atom | proton affinity (kcal/mol) |
| --- | --- | --- |
| COCOP(O)(O)=[OH+] | O | 207.9 |

**methyl phosphate (COP(=O)(O)O)**

| ion formed | atom | proton affinity (kcal/mol) |
| --- | --- | --- |
| COP(O)(O)=[OH+] | O | 204.0 |
| C[OH+]P(=O)(O)O | O | 175.1 |
| COP(=O)(O)[OH2+] | O | 169.9 |

**COc1ccc(COP(=O)(O)O)cc1**

| ion formed | atom | proton affinity (kcal/mol) |
| --- | --- | --- |
| COc1ccc(COP(O)(O)=[OH+])cc1 | O | 213.3 |
| COc1ccc(C[OH+]P(=O)(O)O)cc1 | O | 188.3 |
| C[OH+]c1ccc(COP(=O)(O)O)cc1 | O | 187.1 |
| COc1ccc(COP(=O)(O)[OH2+])cc1 | O | 184.2 |

**CS(=O)(=O)COP(=O)(O)O**

| ion formed | atom | proton affinity (kcal/mol) |
| --- | --- | --- |
| CS(=O)(=O)COP(O)(O)=[OH+] | O | 203.8 |
| CS(=O)(=O)C[OH+]P(=O)(O)O | O | 169.7 |

**N#CCCOP(=O)(O)O**

| ion formed | atom | proton affinity (kcal/mol) |
| --- | --- | --- |
| N#CCCOP(O)(O)=[OH+] | O | 207.0 |
| [NH+]#CCCOP(=O)(O)O | N | 193.1 |
| N#CCCOP(=O)(O)[OH2+] | O | 180.5 |
| N#CCC[OH+]P(=O)(O)O | O | 173.4 |

**NC(=O)COP(=O)(O)O**

| ion formed | atom | proton affinity (kcal/mol) |
| --- | --- | --- |
| NC(=O)COP(O)(O)=[OH+] | O | 213.8 |
| NC(=[OH+])COP(=O)(O)O | O | 213.3 |

**Nc1ccc(COP(=O)(O)O)cc1**

| ion formed | atom | proton affinity (kcal/mol) |
| --- | --- | --- |
| Nc1ccc(COP(O)(O)=[OH+])cc1 | O | 215.0 |
| [NH3+]c1ccc(COP(=O)(O)O)cc1 | N | 209.1 |
| Nc1ccc(COP(=O)(O)[OH2+])cc1 | O | 186.2 |